Distorted molecules, calculated positions (Å) and forces (eV/Å, ±0.009). Atoms in the order of the SMILES, hydrogens last

# C[Si](C)(C)CC(=S)CO

Energy above the relaxed shape: 0.35 eV

23
positions, forces
C 1.59 0.51 -0.86 -0.03 -0.01 -0.03
Si 0.34 0.84 0.49 0.00 0.01 -0.01
C -0.79 2.23 0.01 -0.01 -0.03 -0.01
C 1.21 1.22 2.10 -0.02 -0.02 0.02
C -0.69 -0.74 0.80 -0.02 -0.03 0.01
C -1.25 -1.29 -0.45 -0.02 0.16 -0.06
S -2.60 -0.74 -1.18 0.00 0.00 0.01
C -0.46 -2.42 -1.05 0.49 4.42 -3.58
O -0.86 -2.82 -2.33 -0.08 -0.02 -0.17
H 1.10 0.23 -1.79 0.01 0.01 0.02
H 2.17 1.41 -1.05 0.01 0.01 0.00
H 2.28 -0.28 -0.59 0.01 -0.01 0.00
H -0.22 3.16 -0.11 0.01 0.01 0.00
H -1.55 2.41 0.78 0.00 0.00 0.01
H -1.30 2.02 -0.92 0.00 0.00 0.01
H 1.90 0.42 2.38 0.00 0.00 0.00
H 1.79 2.14 2.01 0.01 0.01 0.00
H 0.50 1.35 2.91 0.01 0.00 -0.02
H -0.05 -1.47 1.30 0.01 0.01 0.00
H -1.49 -0.45 1.48 0.01 0.00 0.00
H 0.60 -2.12 -1.08 0.00 0.12 -0.07
H -0.52 -3.15 -0.43 -0.40 -4.65 3.90
H -1.70 -2.37 -2.50 0.02 0.01 -0.03

# CC(=O)C[C@H](C=O)CC=O

Energy above the relaxed shape: 9.39 eV

20
positions, forces
C 0.55 2.75 -0.52 -18.78 -3.52 16.43
C 0.85 1.50 -0.26 -0.16 -12.54 -5.99
O 1.40 0.70 -1.24 -0.84 3.94 4.50
C -0.05 0.68 0.59 5.11 -1.76 4.53
C 0.18 -0.83 0.60 -5.18 -4.85 0.05
C 1.55 -1.48 0.55 -0.67 2.31 2.87
O 1.81 -2.59 0.15 0.36 1.60 0.42
C -0.80 -1.62 -0.41 4.34 5.24 -5.18
C -2.22 -1.34 -0.54 1.54 -1.54 8.67
O -2.71 -1.16 0.64 -0.88 0.61 -4.24
H -0.54 2.93 -0.82 1.50 -0.66 0.10
H 0.51 3.21 0.53 0.22 0.26 -1.32
H 1.07 3.11 -0.99 16.92 12.37 -15.56
H -1.00 0.85 0.86 -3.38 1.23 -0.57
H 0.32 0.88 1.66 0.10 0.31 -0.77
H -0.50 -1.46 1.53 2.62 2.51 -1.22
H 2.11 -0.64 1.35 0.38 -2.52 -2.09
H -0.39 -0.92 -1.44 -0.79 -2.44 1.70
H -0.39 -2.61 -0.54 -0.37 -0.60 -0.36
H -2.65 -1.75 -1.39 -2.04 0.05 -1.97

# NC(=O)C[C@H](N=O)C(F)F

Energy above the relaxed shape: 6.44 eV

16
positions, forces
N -2.37 -1.40 0.19 8.50 -6.82 -15.40
C -0.94 -1.15 -0.36 -6.42 -8.07 -7.87
O -0.59 -1.74 -1.57 -2.26 3.50 6.69
C -0.05 -0.50 0.41 -2.16 -1.45 11.03
C 0.81 0.20 -0.25 11.87 7.94 -5.84
N 2.39 0.41 0.57 -1.34 1.86 -2.56
O 2.67 -0.37 1.36 0.09 -2.34 2.11
C 0.62 1.79 -0.42 0.08 -3.39 -2.30
F 0.33 2.41 0.74 0.52 0.14 -0.48
F -0.51 1.69 -1.16 -1.68 1.57 -0.55
H -2.49 -1.00 0.90 -3.39 7.65 13.16
H -2.96 -1.61 -0.58 -0.68 0.08 0.38
H -0.62 0.11 1.37 1.43 -1.23 -2.76
H 0.65 -1.17 1.07 -1.24 -0.10 -0.72
H 1.44 -0.21 -1.30 -2.60 0.92 2.94
H 1.37 2.26 -1.16 -0.72 -0.25 2.18

# C/C(=C\Cc1ccccc1)[S@](C)=O

Energy above the relaxed shape: 0.42 eV

27
positions, forces
C 1.59 2.13 -0.12 0.57 0.49 0.32
C 0.99 1.10 -1.02 1.99 0.76 -1.02
C -0.10 0.40 -0.87 -1.64 -0.18 1.96
C -1.01 0.52 0.36 0.58 -0.83 -1.27
C -1.16 -0.80 1.09 1.38 -0.44 0.38
C -2.36 -1.19 1.63 -0.72 0.02 -0.23
C -2.48 -2.40 2.36 1.38 1.13 -0.55
C -1.36 -3.17 2.61 0.60 0.01 -0.64
C -0.10 -2.79 2.04 -2.57 0.33 0.51
C -0.03 -1.63 1.31 0.74 1.11 -0.67
S 2.00 0.71 -2.49 -0.95 0.47 -0.05
C 1.75 2.32 -3.33 -1.76 -1.46 -0.16
O 1.23 -0.26 -3.30 0.23 -0.06 0.08
H 1.39 1.90 0.93 -0.06 0.19 -0.27
H 1.24 3.15 -0.36 -0.06 -0.43 0.19
H 2.69 2.16 -0.23 -0.39 -0.16 -0.02
H -0.37 -0.32 -1.60 -0.14 -0.59 -0.68
H -1.96 0.81 0.00 -1.04 0.25 -0.33
H -0.70 1.32 1.00 0.45 0.33 0.55
H -3.23 -0.56 1.43 0.28 -0.45 0.30
H -3.43 -2.61 2.74 -1.14 -0.64 0.58
H -1.45 -4.09 3.17 0.09 0.11 0.01
H 0.74 -3.38 2.18 1.20 -0.88 0.26
H 0.97 -1.33 0.90 -1.03 -0.19 0.26
H 2.10 3.09 -2.72 1.15 1.51 1.12
H 0.66 2.51 -3.42 0.77 -0.51 -0.26
H 2.27 2.25 -4.26 0.08 0.11 -0.38

# CC#C[C@H](O)CCC#N

Energy above the relaxed shape: 11.87 eV

18
positions, forces
C 0.27 -0.42 3.69 -11.76 19.43 -5.72
C 0.01 -0.30 2.20 4.93 -4.15 20.57
C -0.25 0.03 1.21 -3.74 2.95 -11.29
C -0.48 0.05 -0.06 -3.83 6.29 -12.47
O -1.61 -0.57 -0.88 -1.28 -0.30 3.64
C 0.64 -0.26 -1.02 -2.47 -0.79 -1.09
C 0.55 0.01 -2.55 -4.78 -10.85 5.36
C 0.25 1.09 -3.08 -2.95 24.17 -4.80
N 0.15 2.53 -3.21 0.59 -12.14 0.83
H 0.60 0.62 4.25 -1.00 -2.49 -1.82
H -0.53 -0.76 4.08 -5.66 -2.14 3.05
H 0.87 -0.94 3.77 18.27 -15.66 2.99
H -0.78 1.16 -0.42 0.83 -1.48 1.36
H -2.42 -0.41 -0.30 1.45 -0.49 -1.33
H 1.43 0.33 -0.93 4.10 1.85 2.21
H 0.65 -1.27 -0.77 1.69 -2.11 -0.56
H -0.33 -0.64 -3.04 0.88 0.53 1.25
H 1.22 -0.46 -3.08 4.72 -2.61 -2.19

# [SiH3]NC(=S)Nc1cccs1

Energy above the relaxed shape: 2.18 eV

18
positions, forces
Si -0.13 0.04 -3.21 -1.54 -2.12 -0.72
N 0.11 0.01 -1.51 2.54 0.17 -0.36
C 1.37 -0.02 -0.99 0.50 0.14 -1.67
S 2.66 0.00 -2.08 -0.43 -0.01 0.78
N 1.51 -0.08 0.35 4.92 0.19 1.10
C 0.51 -0.08 1.28 -0.23 -2.28 -0.35
C -0.30 0.90 1.61 -2.31 2.11 1.71
C -1.33 0.39 2.56 -1.53 15.10 -2.52
C -1.24 -0.73 2.94 0.49 -15.40 3.46
S 0.03 -1.61 1.96 -0.53 0.33 1.12
H 0.37 -1.27 -3.84 -0.39 1.05 0.38
H 0.32 1.19 -3.90 0.37 0.84 -0.38
H -1.70 0.02 -3.20 1.26 0.05 -0.15
H -0.59 -0.02 -0.86 -2.35 -0.05 1.73
H 2.55 -0.10 0.75 -3.15 0.00 -1.65
H -0.19 1.96 1.37 -0.08 -0.80 -0.10
H -2.03 1.13 3.09 0.96 -1.06 -1.22
H -1.92 -1.42 3.60 1.51 1.75 -1.18